A distorted molecule: calculated positions (Å) and forces (kcal/mol/Å, ±0.2); atoms in the order of the SMILES, hydrogens last

**COCC(=O)/N=C\S(C)(=O)=O**

Energy above the relaxed shape: 5.6 kcal/mol

20
positions, forces
C 1.428 2.381 -0.627 -8.4 -5.1 0.8
O 0.367 2.832 0.201 -18.1 6.3 9.3
C -0.797 2.023 0.214 104.9 -63.1 -60.9
C -0.517 0.710 0.980 -14.3 12.6 6.2
O 0.443 0.457 1.659 0.3 1.7 -5.7
N -1.662 -0.132 0.986 1.8 -3.3 -1.4
C -1.712 -1.228 0.369 -0.7 -0.3 0.1
S -0.406 -1.843 -0.725 0.5 0.6 1.2
C 0.743 -2.582 0.386 0.4 0.0 0.1
O -1.010 -2.859 -1.530 -0.5 -0.7 -0.6
O 0.209 -0.692 -1.319 0.0 0.6 -0.2
H 1.824 1.427 -0.281 0.3 -0.2 -0.3
H 2.202 3.139 -0.575 -0.8 0.7 0.6
H 1.089 2.271 -1.660 0.2 -0.2 -0.5
H -1.575 2.507 0.625 -59.8 42.1 32.9
H -1.011 1.686 -0.839 -5.1 8.3 18.8
H -2.583 -1.876 0.424 -0.1 0.0 -0.2
H 1.547 -2.970 -0.238 -0.3 0.1 0.1
H 0.250 -3.394 0.914 -0.1 0.0 0.0
H 1.103 -1.814 1.067 -0.2 -0.2 -0.4

Bond to hydrogen, length, relaxed length, force on H away from its neighbour:
C1–H12 1.089 1.089 0.2
C1–H13 1.085 1.085 -0.1
C1–H14 1.093 1.093 0.4
C3–H15 1.004 1.091 80.1
C3–H16 1.126 1.096 -19.1
C7–H17 1.087 1.087 0.1
C9–H18 1.089 1.089 -0.3
C9–H19 1.087 1.087 0.0
C9–H20 1.088 1.088 -0.5